# Geometry, calculated (gas phase, Å, at the energy minimum)

## CC(=O)c1cccc(/C=C/CCl)c1, C11H11ClO

24
C11H11ClO
C 1.5493 0.0940 -0.2319
H 2.7966 -1.5889 0.1982
H 1.7730 2.4809 -1.6191
C 0.7405 -1.9925 0.6630
C -0.0570 1.9786 -0.6907
H -0.7854 -3.7222 2.4579
C -0.5550 -1.4820 0.6865
C 0.3610 4.1436 -1.8142
Cl 1.3769 5.3988 -1.0220
H -2.4295 -4.1363 1.9220
H 2.3774 0.7008 -0.5699
H -1.0466 -4.2923 0.8143
C -1.7220 -2.2850 1.1668
C 0.7659 2.7875 -1.3660
H -0.6701 4.3625 -1.5552
H -1.8007 0.1972 0.2746
O -2.8361 -1.8022 1.1858
H -1.0596 2.3296 -0.4688
C -0.7866 -0.1783 0.2462
H 0.5085 4.2830 -2.8812
C 1.7893 -1.1980 0.2061
H 0.9417 -2.9983 1.0021
C -1.4822 -3.7023 1.6203
C 0.2505 0.6218 -0.2249

Rotational constants (GHz): 1.928, 0.240, 0.219

## CC(=O)c1cccc(/C=C\CCl)c1, C11H11ClO

24
C11H11ClO
H 0.6456 -0.6619 0.5991
C -1.5749 -0.2122 2.1412
H 0.1595 2.6682 -2.0333
C -1.0809 0.5662 0.9616
C -0.1902 2.0756 -1.1979
H -1.8832 3.3358 -0.8193
O -2.5988 0.1143 2.7069
H 3.0513 -0.8157 -2.4320
C -1.7927 1.6971 0.5590
H 0.2175 -1.0674 2.9430
H 2.3688 1.3727 -1.8795
H -1.2912 -1.8715 3.4322
H 1.3842 -2.5991 -2.5281
C 1.3190 -1.9251 -1.6800
Cl 1.9628 -2.8630 -0.2794
C 0.0701 0.1922 0.2711
C -0.7676 -1.3956 2.6098
C 0.5184 0.9300 -0.8283
H -0.6127 -2.1117 1.8032
C 2.1099 -0.6876 -1.9138
H -2.6828 1.9700 1.1072
H 0.2784 -1.7148 -1.4571
C 1.7313 0.5518 -1.5716
C -1.3417 2.4517 -0.5140

Rotational constants (GHz): 0.904, 0.511, 0.338

## Cc1ccc2ncc(COC(F)(F)F)cc2c1, C12H10F3NO

27
C12H10F3NO
C -0.8145 -2.6309 -4.1708
F -1.6385 -3.6609 -3.9390
C -1.3554 -1.5395 -2.1702
H -1.0215 0.9980 -1.2094
C -0.6756 -1.0906 -0.9198
O -0.3430 -2.0856 -3.0438
C 0.0495 0.5963 0.6293
C -0.0950 -2.0495 -0.0506
N 0.5181 -1.7575 1.0701
C 0.5969 -0.4409 1.4203
F 0.2058 -3.0690 -4.8825
H 1.6657 -0.9063 3.2211
C 0.8063 2.2564 2.2322
H 0.5230 3.8034 3.6928
C 1.3507 1.2058 3.0164
H 1.9979 3.9622 2.7507
C -0.5962 0.2307 -0.5734
H 1.8545 1.4545 3.9419
C 0.9471 3.6765 2.6968
H 0.4425 4.3628 2.0205
F -1.5035 -1.7555 -4.9145
C 1.2527 -0.1033 2.6278
C 0.1684 1.9404 1.0592
H -0.2536 2.7238 0.4412
H -2.0904 -2.3173 -1.9628
H -1.8444 -0.7040 -2.6683
H -0.1474 -3.1000 -0.3152

Rotational constants (GHz): 1.429, 0.177, 0.165

## COc1ncncc1NN, C5H8N4O

18
C5H8N4O
H -1.5658 1.4691 -0.3538
C 0.0476 -0.2677 0.5794
O -0.8681 0.2009 1.4401
H -1.3398 1.1226 -3.0817
H 2.6739 -2.1190 0.3744
N -1.1776 0.9441 -1.1192
C -0.7323 -0.2323 2.7960
H -0.8051 -1.3150 2.8549
N -1.1077 1.7146 -2.2962
C 0.8638 -0.3251 -1.6309
H 0.2257 0.0809 3.2026
H -0.1644 2.0642 -2.4356
C 1.8823 -1.4646 0.0384
H 0.8420 -0.0637 -2.6800
N 1.0113 -1.0576 0.9824
H -1.5508 0.2381 3.3289
C -0.0976 0.1523 -0.7625
N 1.8625 -1.1420 -1.2372

Rotational constants (GHz): 1.777, 1.331, 0.770